Deprotonation enthalpies of CSc1cc(C(C)=O)ccn1, computed (gas phase, 298.15 K, machine-learned potential, ±0.02 eV):

ion formed: atom, deprotonation enthalpy (eV)
[CH2-]C(=O)c1ccnc(SC)c1: C, 15.390